Calculated bond strengths (isolated molecules, 298.15 K, machine-learned potential, ±2 kJ/mol)

OC(=Cc1ccco1)CF

{"bond": "C-O", "radicals_formed": "[OH] (hydroxyl radical) + FC[C]=Cc1ccco1", "bond_dissociation_enthalpy_kj_per_mol": 478}
{"bond": "C-C", "radicals_formed": "[CH]=C(O)CF + [c]1ccco1", "bond_dissociation_enthalpy_kj_per_mol": 551}
{"bond": "C-C", "radicals_formed": "O[C]=Cc1ccco1 + [CH2]F", "bond_dissociation_enthalpy_kj_per_mol": 442}
{"bond": "C-F", "radicals_formed": "[CH2]C(O)=Cc1ccco1 + [F] (fluorine atom)", "bond_dissociation_enthalpy_kj_per_mol": 392}
{"bond": "O-H", "radicals_formed": "[O]C(=Cc1ccco1)CF + [H] (hydrogen atom)", "bond_dissociation_enthalpy_kj_per_mol": 315}
{"bond": "C-H", "radicals_formed": "OC(=[C]c1ccco1)CF + [H] (hydrogen atom)", "bond_dissociation_enthalpy_kj_per_mol": 456}
{"bond": "C-H", "radicals_formed": "OC(=Cc1[c]cco1)CF + [H] (hydrogen atom)", "bond_dissociation_enthalpy_kj_per_mol": 504}
{"bond": "C-H", "radicals_formed": "OC(=Cc1c[c]co1)CF + [H] (hydrogen atom)", "bond_dissociation_enthalpy_kj_per_mol": 502}
{"bond": "C-H", "radicals_formed": "OC(=Cc1cc[c]o1)CF + [H] (hydrogen atom)", "bond_dissociation_enthalpy_kj_per_mol": 504}
{"bond": "C-H", "radicals_formed": "OC([CH]F)=Cc1ccco1 + [H] (hydrogen atom)", "bond_dissociation_enthalpy_kj_per_mol": 353}

CCOC(=O)C(O)SC

{"bond": "C-C", "radicals_formed": "[CH3] (methyl radical) + [CH2]OC(=O)C(O)SC", "bond_dissociation_enthalpy_kj_per_mol": 382}
{"bond": "C-O", "radicals_formed": "[CH2]C (ethyl radical) + CSC(O)C([O])=O", "bond_dissociation_enthalpy_kj_per_mol": 364}
{"bond": "C-O", "radicals_formed": "CC[O] + CSC(O)[C]=O", "bond_dissociation_enthalpy_kj_per_mol": 426}
{"bond": "C-C", "radicals_formed": "CCO[C]=O + CS[CH]O", "bond_dissociation_enthalpy_kj_per_mol": 359}
{"bond": "C-O", "radicals_formed": "CCOC(=O)[CH]SC + [OH] (hydroxyl radical)", "bond_dissociation_enthalpy_kj_per_mol": 345}
{"bond": "C-S", "radicals_formed": "CCOC(=O)[CH]O + C[S]", "bond_dissociation_enthalpy_kj_per_mol": 244}
{"bond": "C-S", "radicals_formed": "CCOC(=O)C(O)[S] + [CH3] (methyl radical)", "bond_dissociation_enthalpy_kj_per_mol": 317}
{"bond": "C-H", "radicals_formed": "[CH2]COC(=O)C(O)SC + [H] (hydrogen atom)", "bond_dissociation_enthalpy_kj_per_mol": 431}
{"bond": "C-H", "radicals_formed": "C[CH]OC(=O)C(O)SC + [H] (hydrogen atom)", "bond_dissociation_enthalpy_kj_per_mol": 412}
{"bond": "C-H", "radicals_formed": "CCOC(=O)[C](O)SC + [H] (hydrogen atom)", "bond_dissociation_enthalpy_kj_per_mol": 351}
{"bond": "O-H", "radicals_formed": "CCOC(=O)C([O])SC + [H] (hydrogen atom)", "bond_dissociation_enthalpy_kj_per_mol": 444}
{"bond": "C-H", "radicals_formed": "[CH2]SC(O)C(=O)OCC + [H] (hydrogen atom)", "bond_dissociation_enthalpy_kj_per_mol": 397}

CC(=O)NC=NC(=O)Cc1cccs1

{"bond": "C-C", "radicals_formed": "[CH3] (methyl radical) + O=[C]NC=NC(=O)Cc1cccs1", "bond_dissociation_enthalpy_kj_per_mol": 382}
{"bond": "C-N", "radicals_formed": "C[C]=O (acetyl radical) + [NH]C=NC(=O)Cc1cccs1", "bond_dissociation_enthalpy_kj_per_mol": 396}
{"bond": "C-N", "radicals_formed": "CC([NH])=O + [CH]=NC(=O)Cc1cccs1", "bond_dissociation_enthalpy_kj_per_mol": 452}
{"bond": "C-N", "radicals_formed": "CC(=O)NC=[N] + O=[C]Cc1cccs1", "bond_dissociation_enthalpy_kj_per_mol": 356}
{"bond": "C-C", "radicals_formed": "CC(=O)NC=N[C]=O + [CH2]c1cccs1", "bond_dissociation_enthalpy_kj_per_mol": 273}
{"bond": "C-C", "radicals_formed": "[CH2]C(=O)N=CNC(C)=O + [c]1cccs1", "bond_dissociation_enthalpy_kj_per_mol": 423}
{"bond": "C-H", "radicals_formed": "[CH2]C(=O)NC=NC(=O)Cc1cccs1 + [H] (hydrogen atom)", "bond_dissociation_enthalpy_kj_per_mol": 410}
{"bond": "N-H", "radicals_formed": "CC(=O)[N]C=NC(=O)Cc1cccs1 + [H] (hydrogen atom)", "bond_dissociation_enthalpy_kj_per_mol": 461}
{"bond": "C-H", "radicals_formed": "CC(=O)N[C]=NC(=O)Cc1cccs1 + [H] (hydrogen atom)", "bond_dissociation_enthalpy_kj_per_mol": 427}
{"bond": "C-H", "radicals_formed": "CC(=O)NC=NC(=O)[CH]c1cccs1 + [H] (hydrogen atom)", "bond_dissociation_enthalpy_kj_per_mol": 326}
{"bond": "C-H", "radicals_formed": "CC(=O)NC=NC(=O)Cc1[c]ccs1 + [H] (hydrogen atom)", "bond_dissociation_enthalpy_kj_per_mol": 483}
{"bond": "C-H", "radicals_formed": "CC(=O)NC=NC(=O)Cc1c[c]cs1 + [H] (hydrogen atom)", "bond_dissociation_enthalpy_kj_per_mol": 483}
{"bond": "C-H", "radicals_formed": "CC(=O)NC=NC(=O)Cc1cc[c]s1 + [H] (hydrogen atom)", "bond_dissociation_enthalpy_kj_per_mol": 491}

Nc1ccc(CC[N+](=O)[O-])cc1

{"bond": "C-N", "radicals_formed": "[NH2] (amino radical) + O=[N+]([O-])CCc1cc[c]cc1", "bond_dissociation_enthalpy_kj_per_mol": 438}
{"bond": "C-C", "radicals_formed": "Nc1cc[c]cc1 + [CH2]C[N+](=O)[O-]", "bond_dissociation_enthalpy_kj_per_mol": 441}
{"bond": "C-C", "radicals_formed": "[CH2]c1ccc(N)cc1 + [CH2][N+](=O)[O-]", "bond_dissociation_enthalpy_kj_per_mol": 328}
{"bond": "N-H", "radicals_formed": "[NH]c1ccc(CC[N+](=O)[O-])cc1 + [H] (hydrogen atom)", "bond_dissociation_enthalpy_kj_per_mol": 382}
{"bond": "C-H", "radicals_formed": "Nc1[c]cc(CC[N+](=O)[O-])cc1 + [H] (hydrogen atom)", "bond_dissociation_enthalpy_kj_per_mol": 474}
{"bond": "C-H", "radicals_formed": "Nc1c[c]c(CC[N+](=O)[O-])cc1 + [H] (hydrogen atom)", "bond_dissociation_enthalpy_kj_per_mol": 470}
{"bond": "C-H", "radicals_formed": "Nc1ccc([CH]C[N+](=O)[O-])cc1 + [H] (hydrogen atom)", "bond_dissociation_enthalpy_kj_per_mol": 367}
{"bond": "C-H", "radicals_formed": "Nc1ccc(C[CH][N+](=O)[O-])cc1 + [H] (hydrogen atom)", "bond_dissociation_enthalpy_kj_per_mol": 405}
{"bond": "C-N", "radicals_formed": "[CH2]Cc1ccc(N)cc1 + O=[N+][O-]", "bond_dissociation_enthalpy_kj_per_mol": 264}